# Bonds broken and formed, computed (gas phase, 298.15 K, bond dissociation enthalpies in kJ/mol, ±2 kJ/mol)

NCc1cc2cccc(-c3ccccc3)c2[nH]1 + ClCl -> Cl + NCc1cc2c(Cl)ccc(-c3ccccc3)c2[nH]1: ΔH -128 kJ/mol
  broken: H-C in NCc1cc2cccc(-c3ccccc3)c2[nH]1 473, Cl-Cl in ClCl 242
  formed: H-Cl in Cl 431, C-Cl in NCc1cc2c(Cl)ccc(-c3ccccc3)c2[nH]1 412

CCC(=O)Nc1cccc(C2CC2)c1 + S -> CS + CC(=O)Nc1cccc(C2CC2)c1: ΔH 18 kJ/mol
  broken: C-C in CCC(=O)Nc1cccc(C2CC2)c1 360, S-H in S 380
  formed: C-S in CS 311, C-H in CC(=O)Nc1cccc(C2CC2)c1 411

FCN=CCS + CCl -> CN=CCS + FCCl: ΔH 21 kJ/mol
  broken: N-C in FCN=CCS 342, C-Cl in CCl 350
  formed: N-C in CN=CCS 316, C-Cl in FCCl 355

NC(=O)N1CCC(F)CC1=O + C -> CNC(=O)N1CCC(F)CC1=O + [H][H]: ΔH 76 kJ/mol
  broken: N-H in NC(=O)N1CCC(F)CC1=O 476, C-H in C 438
  formed: N-C in CNC(=O)N1CCC(F)CC1=O 403, H-H in [H][H] 435